Computed conformers (isolated molecules, atoms numbered as in the SMILES, hydrogens last, ±0.4 kJ/mol)

**O/N=C/[C@]12CCCS[C@@H]1C[C@@H]1OCCC[C@H]1CC2**

conformer: shape, energy above the lowest (kJ/mol)
- 1: H19-O1-N2-C3 -179°; N2-C3-C4-C5 -48°; C3 on C4 axial; C18 on C4 equatorial; C10 on C9 equatorial; C10 on C11 equatorial; C17 on C16 equatorial, 0.0
- 2: H19-O1-N2-C3 180°; N2-C3-C4-C5 -75°; C3 on C4 axial; C18 on C4 equatorial; C10 on C9 equatorial; C10 on C11 equatorial; C17 on C16 equatorial, 1.6
- 3: H19-O1-N2-C3 179°; N2-C3-C4-C5 -108°, 11.9
- 4: H19-O1-N2-C3 -179°; N2-C3-C4-C5 -28°, 15.6

**O=C(NCc1ccncc1)NC1CCCCC1**

- 1: O1-C2-N3-C4 -12°; C2-N3-C4-C5 -84°; N3-C4-C5-C6 -104°; O1-C2-N11-C12 -10°; C2-N11-C12-C13 -76°; N11 on C12 equatorial, 0.0
- 2: O1-C2-N3-C4 160°; C2-N3-C4-C5 79°; N3-C4-C5-C6 -150°; O1-C2-N11-C12 12°; C2-N11-C12-C13 -163°; N11 on C12 equatorial, 2.4
- 3: O1-C2-N3-C4 -13°; C2-N3-C4-C5 -85°; N3-C4-C5-C6 74°; O1-C2-N11-C12 -10°; C2-N11-C12-C13 -74°; N11 on C12 axial, 4.4
- 4: O1-C2-N3-C4 -13°; C2-N3-C4-C5 -86°; N3-C4-C5-C6 -107°; O1-C2-N11-C12 169°; C2-N11-C12-C13 -73°; N11 on C12 equatorial, 5.3
- 5: O1-C2-N3-C4 -12°; C2-N3-C4-C5 155°; N3-C4-C5-C6 -39°; O1-C2-N11-C12 -9°; C2-N11-C12-C13 -156°; N11 on C12 equatorial, 5.5

**CS(=O)(=O)c1csc(C(F)(F)F)n1**

- 1: C1-S2-C5-C6 -127°; S7-C8-C9-F10 118°, 0.0
- 2: C1-S2-C5-C6 177°; S7-C8-C9-F10 12°, 8.0

17
CS(=O)(=O)c1csc(C(F)(F)F)n1 conformer 1, 0.0 kJ/mol
C -1.6286 -1.8968 -0.9160
S -2.0717 -0.5018 0.0621
O -2.6944 -0.9461 1.2729
O -2.7176 0.4521 -0.7818
C -0.4999 0.1477 0.5387
C -0.1603 0.3945 1.8369
S 1.3959 1.0847 1.8923
C 1.4742 0.9718 0.1777
C 2.6863 1.4190 -0.5931
F 3.2405 0.4045 -1.2507
F 3.6021 1.9169 0.2437
F 2.3791 2.3602 -1.4765
N 0.4287 0.4721 -0.4078
H -1.0251 -1.5522 -1.7508
H -2.5671 -2.3203 -1.2672
H -1.0916 -2.6094 -0.2969
H -0.7505 0.2031 2.7165

17
CS(=O)(=O)c1csc(C(F)(F)F)n1 conformer 2, 8.0 kJ/mol
C -0.4503 2.3806 0.8775
S -0.4301 0.9513 1.9021
O 0.6656 1.0427 2.8181
O -1.7513 0.7139 2.3981
C -0.0518 -0.3516 0.7583
C 0.1229 -1.6484 1.1488
S 0.4370 -2.6117 -0.2183
C 0.3160 -1.2127 -1.2013
C 0.5392 -1.2566 -2.6870
F 0.5658 -2.5228 -3.1126
F -0.4225 -0.6176 -3.3404
F 1.7004 -0.6936 -3.0160
N 0.0591 -0.1004 -0.5757
H 0.5226 2.5057 0.4135
H -0.6664 3.2015 1.5579
H -1.2326 2.2762 0.1331
H 0.0766 -2.0564 2.1439

**CSCC(C)(C)C**

- 1: C1-S2-C3-C4 97°; S2-C3-C4-C5 62°, 0.0
- 2: C1-S2-C3-C4 180°; S2-C3-C4-C5 -61°, 0.4

**C[P@](CC(C)(C)C)c1cccc2ncncc12**

- 1: C1-P2-C3-C4 100°; P2-C3-C4-C5 66°; C1-P2-C8-C9 -3°, 0.0
- 2: C1-P2-C3-C4 171°; P2-C3-C4-C5 179°; C1-P2-C8-C9 48°, 2.2
- 3: C1-P2-C3-C4 94°; P2-C3-C4-C5 -175°; C1-P2-C8-C9 96°, 5.1
- 4: C1-P2-C3-C4 98°; P2-C3-C4-C5 -57°; C1-P2-C8-C9 79°, 5.4

**NCC(O)O**

- 1: H6-N1-C2-C3 -75°; N1-C2-C3-O4 -51°; C2-C3-O4-H11 37°; C2-C3-O5-H12 -166°; hydrogen bond O4-H···N1 2.13 Å, 0.0
- 2: H6-N1-C2-C3 178°; N1-C2-C3-O4 63°; C2-C3-O4-H11 -174°; C2-C3-O5-H12 -59°, 12.3
- 3: H6-N1-C2-C3 -52°; N1-C2-C3-O4 59°; C2-C3-O4-H11 -177°; C2-C3-O5-H12 -57°, 13.0
- 4: H6-N1-C2-C3 -179°; N1-C2-C3-O4 62°; C2-C3-O4-H11 64°; C2-C3-O5-H12 177°, 14.1

12
NCC(O)O conformer 1, 0.0 kJ/mol
N 1.4485 -0.2218 0.0309
C 0.2178 -0.5049 -0.7032
C -0.9341 0.0701 0.0982
O -0.8875 -0.3603 1.4215
O -0.8052 1.4763 0.0076
H 1.6905 0.7545 -0.0682
H 2.2181 -0.7692 -0.3232
H 0.0883 -1.5838 -0.7645
H 0.1909 -0.0899 -1.7132
H -1.8983 -0.2475 -0.3010
H 0.0555 -0.3762 1.6413
H -1.3845 1.8526 0.6737

12
NCC(O)O conformer 2, 12.3 kJ/mol
N -1.3802 -0.0601 -1.0421
C -0.0367 -0.4700 -0.6650
C 0.5358 0.5190 0.3235
O -0.2913 0.4638 1.4620
O 1.8700 0.2360 0.6476
H -1.7667 -0.6905 -1.7297
H -1.9809 -0.0891 -0.2293
H 0.6010 -0.4696 -1.5470
H 0.0210 -1.4656 -0.2034
H 0.5436 1.5220 -0.1026
H -0.0083 1.1539 2.0655
H 1.8928 -0.6499 1.0206

12
NCC(O)O conformer 3, 13.0 kJ/mol
N 1.3285 0.7836 0.9755
C 0.8733 -0.0848 -0.0954
C -0.6101 -0.4045 -0.0844
O -1.2874 0.8244 -0.1866
O -0.9734 -1.2786 -1.1193
H 0.7513 1.6135 1.0032
H 1.2259 0.3240 1.8703
H 1.0989 0.3928 -1.0526
H 1.4241 -1.0231 -0.0591
H -0.8906 -0.9247 0.8346
H -2.2292 0.6463 -0.1372
H -0.7113 -0.8689 -1.9489

12
NCC(O)O conformer 4, 14.1 kJ/mol
N -1.3700 0.4374 0.9811
C -0.7762 0.0059 -0.2749
C 0.7097 0.2779 -0.2335
O 1.3457 -0.4555 0.7874
O 1.2249 -0.0567 -1.4942
H -2.3614 0.2487 0.9925
H -0.9534 -0.0700 1.7501
H -1.2101 0.5794 -1.0922
H -0.9114 -1.0588 -0.5077
H 0.8948 1.3220 0.0194
H 1.2468 -1.3863 0.5633
H 2.1606 0.1560 -1.4914